Computed conformers of CN(c1ccccc1)[C@H]1CCN[C@@H](/C=N\c2ccccc2)C1 (gas phase, atoms numbered as in the SMILES, hydrogens last, machine-learned potential, ±0.1 kcal/mol):

conformer,shape,energy above the lowest (kcal/mol)
1,C1-N2-C3-C4 -7°; C1-N2-C9-C10 -64°; N12-C13-C14-N15 -138°; C14-N15-C16-C17 -80°; N2 on C9 equatorial; C14 on C13 equatorial,0.00
2,C1-N2-C3-C4 173°; C1-N2-C9-C10 -61°; N12-C13-C14-N15 -136°; C14-N15-C16-C17 -74°; N2 on C9 equatorial; C14 on C13 equatorial,0.02
3,C1-N2-C3-C4 -171°; C1-N2-C9-C10 -56°; N12-C13-C14-N15 -116°; C14-N15-C16-C17 -107°; N2 on C9 equatorial; C14 on C13 equatorial,0.78
4,C1-N2-C3-C4 161°; C1-N2-C9-C10 -70°; N12-C13-C14-N15 -147°; C14-N15-C16-C17 -98°; N2 on C9 equatorial; C14 on C13 equatorial,2.44
5,C1-N2-C3-C4 -22°; C1-N2-C9-C10 -68°; N12-C13-C14-N15 -149°; C14-N15-C16-C17 -98°; N2 on C9 equatorial; C14 on C13 equatorial,2.47